Calculated deprotonation enthalpies (isolated molecules, 298.15 K, machine-learned potential, ±0.02 eV):

CC(C)(C)CC#CCC=O:

ion formed: atom | deprotonation enthalpy (eV)
CC(C)(C)CC#C[CH-]C=O: C | 15.081

CC(C)(C)CC#CCCO:

CC(C)(C)CC#CCC[O-]: O | 16.142

CC(C)(C)CC#CCS:

CC(C)(C)CC#CC[S-]: S | 15.115

CC(C)CC#CCC(=O)O:

CC(C)CC#CCC(=O)[O-]: O | 14.709
CC(C)CC#C[CH-]C(=O)O: C | 15.278